## Enthalpies of homolysis, calculated (gas phase, 298.15 K, machine-learned potential, ±1.8 kJ/mol)

### CC(C)N1CC1

bond: radicals formed; enthalpy of homolysis (kJ/mol)
C-N: C[CH]C + C1C[N]1; 335.0
C-C: [CH3] + C[CH]N1CC1; 361.6
C-H: C[C](C)N1CC1 + [H]; 393.4
C-H: [CH2]C(C)N1CC1 + [H]; 429.8
C-H: CC(C)N1[CH]C1 + [H]; 437.7

### CC(C)N1CC1P(C)C

C-P: C[P]C1CN1C(C)C + [CH3]; 310.2
C-P: CC(C)N1[CH]C1 + C[P]C; 330.7
C-N: C[CH]C + CP(C)C1C[N]1; 335.6
C-C: [CH3] + C[CH]N1CC1P(C)C; 363.9
C-H: C[C](C)N1CC1P(C)C + [H]; 394.1
C-H: [CH2]P(C)C1CN1C(C)C + [H]; 411.1
C-H: CC(C)N1C[C]1P(C)C + [H]; 412.0
C-H: [CH2]C(C)N1CC1P(C)C + [H]; 430.7
C-H: CC(C)N1[CH]C1P(C)C + [H]; 435.3

### CCN1CC1

C-N: [CH2]C + C1C[N]1; 330.6
C-C: [CH3] + [CH2]N1CC1; 360.5
C-H: C[CH]N1CC1 + [H]; 396.6
C-H: [CH2]CN1CC1 + [H]; 427.5
C-H: CCN1[CH]C1 + [H]; 437.2

### CCN1CC1C#N

C-N: [CH2]C + N#CC1C[N]1; 342.6
C-C: [CH3] + [CH2]N1CC1C#N; 367.3
C-H: C[CH]N1CC1C#N + [H]; 400.6
C-H: CCN1C[C]1C#N + [H]; 414.0
C-H: [CH2]CN1CC1C#N + [H]; 429.2
C-H: CCN1[CH]C1C#N + [H]; 436.2
C-C: CCN1[CH]C1 + [C]#N; 519.9

### CCN1CC1c1cccs1

C-N: [CH2]C + c1csc(C2C[N]2)c1; 338.1
C-C: [CH3] + [CH2]N1CC1c1cccs1; 362.3
C-H: CCN1C[C]1c1cccs1 + [H]; 394.3
C-H: C[CH]N1CC1c1cccs1 + [H]; 397.0
C-H: [CH2]CN1CC1c1cccs1 + [H]; 427.9
C-H: CCN1[CH]C1c1cccs1 + [H]; 438.1
C-C: CCN1[CH]C1 + [c]1cccs1; 478.8
C-H: CCN1CC1c1c[c]cs1 + [H]; 481.7
C-H: CCN1CC1c1[c]ccs1 + [H]; 487.4
C-H: CCN1CC1c1cc[c]s1 + [H]; 491.8

### CN(C)N1CC1B(O)O

N-N: C[N]C + OB(O)C1C[N]1; 259.0
C-N: [CH3] + C[N]N1CC1B(O)O; 297.3
C-H: [CH2]N(C)N1CC1B(O)O + [H]; 406.5
C-H: CN(C)N1C[C]1B(O)O + [H]; 429.0
C-H: CN(C)N1[CH]C1B(O)O + [H]; 447.7
C-B: CN(C)N1[CH]C1 + O[B]O; 479.6
O-H: CN(C)N1CC1B([O])O + [H]; 486.7
B-O: CN(C)N1CC1[B]O + [OH]; 626.4

### CN(C)N1CC1Cl

N-N: C[N]C + ClC1C[N]1; 253.3
C-N: [CH3] + C[N]N1CC1Cl; 299.1
C-Cl: CN(C)N1[CH]C1 + [Cl]; 375.7
C-H: [CH2]N(C)N1CC1Cl + [H]; 401.4
C-H: CN(C)N1C[C]1Cl + [H]; 434.4
C-H: CN(C)N1[CH]C1Cl + [H]; 442.2

### CN1CC1C(=O)O

C-N: [CH3] + O=C(O)C1C[N]1; 333.8
C-H: [CH2]N1CC1C(=O)O + [H]; 409.0
C-C: CN1[CH]C1 + O=[C]O; 412.6
C-H: CN1C[C]1C(=O)O + [H]; 425.0
C-H: CN1[CH]C1C(=O)O + [H]; 442.1
C-O: CN1CC1[C]=O + [OH]; 461.9
O-H: CN1CC1C([O])=O + [H]; 464.3